# Computed bond dissociation enthalpies (isolated molecules, 298.15 K, from a machine-learned potential, ±0.02 eV)

## vinyl chloride (C=CCl)

bond,radicals formed,bond dissociation enthalpy (eV)
C-Cl,vinyl radical ([CH]=C) + chlorine atom ([Cl]),4.104
C-H,C=[C]Cl + hydrogen atom ([H]),4.709
C-H,[CH]=CCl + hydrogen atom ([H]),4.865

## BCCC

bond,radicals formed,bond dissociation enthalpy (eV)
C-C,B[CH2] + ethyl radical ([CH2]C),3.446
C-C,BC[CH2] + methyl radical ([CH3]),3.827
C-H,B[CH]CC + hydrogen atom ([H]),3.855
C-H,BC[CH]C + hydrogen atom ([H]),4.239
C-H,BCC[CH2] + hydrogen atom ([H]),4.395
C-B,[BH2] + [CH2]CC,4.445
B-H,[BH]CCC + hydrogen atom ([H]),4.537

## NS(=O)(=O)C1CCC1

bond,radicals formed,bond dissociation enthalpy (eV)
C-S,N[S](=O)=O + [CH]1CCC1,3.351
N-S,amino radical ([NH2]) + O=[S](=O)C1CCC1,3.373
C-H,NS(=O)(=O)C1[CH]CC1 + hydrogen atom ([H]),4.333
C-H,NS(=O)(=O)[C]1CCC1 + hydrogen atom ([H]),4.350
C-H,NS(=O)(=O)C1C[CH]C1 + hydrogen atom ([H]),4.360
N-H,[NH]S(=O)(=O)C1CCC1 + hydrogen atom ([H]),4.597

## C=CCC(=O)CN

bond,radicals formed,bond dissociation enthalpy (eV)
C-C,allyl radical ([CH2]C=C) + NC[C]=O,2.965
C-H,C=CCC(=O)[CH]N + hydrogen atom ([H]),3.305
C-C,C=CC[C]=O + [CH2]N,3.344
C-H,C=C[CH]C(=O)CN + hydrogen atom ([H]),3.490
C-N,[CH2]C(=O)CC=C + amino radical ([NH2]),3.496
C-C,vinyl radical ([CH]=C) + [CH2]C(=O)CN,4.092
N-H,C=CCC(=O)C[NH] + hydrogen atom ([H]),4.354
C-H,C=[C]CC(=O)CN + hydrogen atom ([H]),4.691
C-H,[CH]=CCC(=O)CN + hydrogen atom ([H]),4.817

## C=CCC1CCOC1=O

bond,radicals formed,bond dissociation enthalpy (eV)
C-C,allyl radical ([CH2]C=C) + O=C1[CH]CCO1,3.072
C-H,C=C[CH]C1CCOC1=O + hydrogen atom ([H]),3.753
C-H,C=CC[C]1CCOC1=O + hydrogen atom ([H]),3.989
C-H,C=CCC1C[CH]OC1=O + hydrogen atom ([H]),4.217
C-H,C=CCC1[CH]COC1=O + hydrogen atom ([H]),4.308
C-C,vinyl radical ([CH]=C) + [CH2]C1CCOC1=O,4.395
C-H,C=[C]CC1CCOC1=O + hydrogen atom ([H]),4.684
C-H,[CH]=CCC1CCOC1=O + hydrogen atom ([H]),4.816

## CC(CCS)C(=O)O

bond,radicals formed,bond dissociation enthalpy (eV)
C-S,[CH2]CC(C)C(=O)O + sulfanyl radical ([SH]),3.263
C-C,C[CH]C(=O)O + [CH2]CS,3.528
C-C,methyl radical ([CH3]) + O=C(O)[CH]CCS,3.631
C-C,[CH2]C(C)C(=O)O + [CH2]S,3.654
S-H,CC(CC[S])C(=O)O + hydrogen atom ([H]),3.763
C-H,C[C](CCS)C(=O)O + hydrogen atom ([H]),3.941
C-C,C[CH]CCS + O=[C]O,3.974
C-H,CC(C[CH]S)C(=O)O + hydrogen atom ([H]),4.109
C-H,CC([CH]CS)C(=O)O + hydrogen atom ([H]),4.310
C-H,[CH2]C(CCS)C(=O)O + hydrogen atom ([H]),4.431
C-O,CC([C]=O)CCS + hydroxyl radical ([OH]),4.747
O-H,CC(CCS)C([O])=O + hydrogen atom ([H]),4.748

## OCc1coc(Br)n1

bond,radicals formed,bond dissociation enthalpy (eV)
C-O,hydroxyl radical ([OH]) + [CH2]c1coc(Br)n1,3.578
C-H,O[CH]c1coc(Br)n1 + hydrogen atom ([H]),3.601
C-Br,OCc1co[c]n1 + bromine atom ([Br]),3.646
O-H,[O]Cc1coc(Br)n1 + hydrogen atom ([H]),4.593
C-C,[CH2]O + Brc1n[c]co1,4.673
C-H,OCc1[c]oc(Br)n1 + hydrogen atom ([H]),5.295

## NC(=S)CCC(=O)O

bond,radicals formed,bond dissociation enthalpy (eV)
C-C,[CH2]C(N)=S + [CH2]C(=O)O,3.421
C-C,N[C]=S + [CH2]CC(=O)O,3.782
C-H,NC(=S)[CH]CC(=O)O + hydrogen atom ([H]),4.002
C-H,NC(=S)C[CH]C(=O)O + hydrogen atom ([H]),4.080
C-C,[CH2]CC(N)=S + O=[C]O,4.141
N-H,[NH]C(=S)CCC(=O)O + hydrogen atom ([H]),4.252
C-N,amino radical ([NH2]) + O=C(O)CC[C]=S,4.346
C-O,NC(=S)CC[C]=O + hydroxyl radical ([OH]),4.808
O-H,NC(=S)CCC([O])=O + hydrogen atom ([H]),4.831